Computed bond dissociation enthalpies (gas phase, 298.15 K, some bonds left out, ±0.5 kcal/mol)

CC(=O)OC1CC(C(C)=O)OC1=O

{"bond": "C-O", "radicals_formed": "C[C]=O (acetyl radical) + CC(=O)C1CC([O])C(=O)O1", "bond_dissociation_enthalpy_kcal_per_mol": 100.3}
{"bond": "C-H", "radicals_formed": "[CH2]C(=O)OC1CC(C(C)=O)OC1=O + [H] (hydrogen atom)", "bond_dissociation_enthalpy_kcal_per_mol": 98.8}
{"bond": "C-H", "radicals_formed": "CC(=O)OC1[CH]C(C(C)=O)OC1=O + [H] (hydrogen atom)", "bond_dissociation_enthalpy_kcal_per_mol": 98.5}
{"bond": "C-C", "radicals_formed": "[CH3] (methyl radical) + CC(=O)C1CC(O[C]=O)C(=O)O1", "bond_dissociation_enthalpy_kcal_per_mol": 97.7}
{"bond": "C-H", "radicals_formed": "[CH2]C(=O)C1CC(OC(C)=O)C(=O)O1 + [H] (hydrogen atom)", "bond_dissociation_enthalpy_kcal_per_mol": 96.9}
{"bond": "C-H", "radicals_formed": "CC(=O)O[C]1CC(C(C)=O)OC1=O + [H] (hydrogen atom)", "bond_dissociation_enthalpy_kcal_per_mol": 94.0}
{"bond": "C-C", "radicals_formed": "CC(=O)OC1CC([C]=O)OC1=O + [CH3] (methyl radical)", "bond_dissociation_enthalpy_kcal_per_mol": 88.4}
{"bond": "C-H", "radicals_formed": "CC(=O)OC1C[C](C(C)=O)OC1=O + [H] (hydrogen atom)", "bond_dissociation_enthalpy_kcal_per_mol": 86.6}
{"bond": "C-C", "radicals_formed": "CC(=O)OC1C[CH]OC1=O + C[C]=O (acetyl radical)", "bond_dissociation_enthalpy_kcal_per_mol": 82.0}
{"bond": "C-O", "radicals_formed": "CC([O])=O + CC(=O)C1C[CH]C(=O)O1", "bond_dissociation_enthalpy_kcal_per_mol": 81.9}

O=CCOCC=O

{"bond": "C-H", "radicals_formed": "O=[C]COCC=O + [H] (hydrogen atom)", "bond_dissociation_enthalpy_kcal_per_mol": 88.7}
{"bond": "C-H", "radicals_formed": "O=C[CH]OCC=O + [H] (hydrogen atom)", "bond_dissociation_enthalpy_kcal_per_mol": 82.0}
{"bond": "C-C", "radicals_formed": "[CH]=O (formyl radical) + [CH2]OCC=O", "bond_dissociation_enthalpy_kcal_per_mol": 78.2}
{"bond": "C-O", "radicals_formed": "[CH2]C=O + [O]CC=O", "bond_dissociation_enthalpy_kcal_per_mol": 76.4}

CC(=O)NCNc1cccc(NC(C)=O)c1

{"bond": "C-H", "radicals_formed": "CC(=O)NCNc1cc[c]c(NC(C)=O)c1 + [H] (hydrogen atom)", "bond_dissociation_enthalpy_kcal_per_mol": 114.4}
{"bond": "C-H", "radicals_formed": "CC(=O)NCNc1[c]c(NC(C)=O)ccc1 + [H] (hydrogen atom)", "bond_dissociation_enthalpy_kcal_per_mol": 112.8}
{"bond": "C-H", "radicals_formed": "CC(=O)NCNc1[c]ccc(NC(C)=O)c1 + [H] (hydrogen atom)", "bond_dissociation_enthalpy_kcal_per_mol": 112.0}
{"bond": "C-N", "radicals_formed": "CC(=O)NCNc1c[c]ccc1 + CC([NH])=O", "bond_dissociation_enthalpy_kcal_per_mol": 109.3}
{"bond": "N-H", "radicals_formed": "CC(=O)[N]CNc1cccc(NC(C)=O)c1 + [H] (hydrogen atom)", "bond_dissociation_enthalpy_kcal_per_mol": 109.2}
{"bond": "C-N", "radicals_formed": "CC(=O)NC[NH] + CC(=O)Nc1c[c]ccc1", "bond_dissociation_enthalpy_kcal_per_mol": 102.3}
{"bond": "C-H", "radicals_formed": "[CH2]C(=O)NCNc1cccc(NC(C)=O)c1 + [H] (hydrogen atom)", "bond_dissociation_enthalpy_kcal_per_mol": 98.6}
{"bond": "C-H", "radicals_formed": "[CH2]C(=O)Nc1cccc(NCNC(C)=O)c1 + [H] (hydrogen atom)", "bond_dissociation_enthalpy_kcal_per_mol": 97.6}
{"bond": "N-H", "radicals_formed": "CC(=O)[N]c1cccc(NCNC(C)=O)c1 + [H] (hydrogen atom)", "bond_dissociation_enthalpy_kcal_per_mol": 97.4}
{"bond": "C-N", "radicals_formed": "C[C]=O (acetyl radical) + CC(=O)Nc1cccc(NC[NH])c1", "bond_dissociation_enthalpy_kcal_per_mol": 97.1}
{"bond": "C-H", "radicals_formed": "CC(=O)N[CH]Nc1cccc(NC(C)=O)c1 + [H] (hydrogen atom)", "bond_dissociation_enthalpy_kcal_per_mol": 92.5}
{"bond": "N-H", "radicals_formed": "CC(=O)NC[N]c1cccc(NC(C)=O)c1 + [H] (hydrogen atom)", "bond_dissociation_enthalpy_kcal_per_mol": 89.6}
{"bond": "C-N", "radicals_formed": "CC([NH])=O + [CH2]Nc1cccc(NC(C)=O)c1", "bond_dissociation_enthalpy_kcal_per_mol": 89.6}
{"bond": "C-C", "radicals_formed": "CC(=O)NCNc1cccc(N[C]=O)c1 + [CH3] (methyl radical)", "bond_dissociation_enthalpy_kcal_per_mol": 85.9}
{"bond": "C-N", "radicals_formed": "CC(=O)NCNc1cccc([NH])c1 + C[C]=O (acetyl radical)", "bond_dissociation_enthalpy_kcal_per_mol": 83.2}
{"bond": "C-N", "radicals_formed": "[CH2]NC(C)=O + CC(=O)Nc1cccc([NH])c1", "bond_dissociation_enthalpy_kcal_per_mol": 70.3}

OCCC1OCCO1

{"bond": "O-H", "radicals_formed": "[O]CCC1OCCO1 + [H] (hydrogen atom)", "bond_dissociation_enthalpy_kcal_per_mol": 106.5}
{"bond": "C-H", "radicals_formed": "OC[CH]C1OCCO1 + [H] (hydrogen atom)", "bond_dissociation_enthalpy_kcal_per_mol": 101.9}
{"bond": "C-O", "radicals_formed": "[OH] (hydroxyl radical) + [CH2]CC1OCCO1", "bond_dissociation_enthalpy_kcal_per_mol": 96.2}
{"bond": "C-H", "radicals_formed": "OCCC1O[CH]CO1 + [H] (hydrogen atom)", "bond_dissociation_enthalpy_kcal_per_mol": 95.7}
{"bond": "C-H", "radicals_formed": "O[CH]CC1OCCO1 + [H] (hydrogen atom)", "bond_dissociation_enthalpy_kcal_per_mol": 94.0}
{"bond": "C-H", "radicals_formed": "OCC[C]1OCCO1 + [H] (hydrogen atom)", "bond_dissociation_enthalpy_kcal_per_mol": 93.8}
{"bond": "C-C", "radicals_formed": "[CH2]O + [CH2]C1OCCO1", "bond_dissociation_enthalpy_kcal_per_mol": 90.6}
{"bond": "C-C", "radicals_formed": "[CH2]CO + [CH]1OCCO1", "bond_dissociation_enthalpy_kcal_per_mol": 89.4}